# Conformers, calculated (gas phase, atoms numbered as in the SMILES, hydrogens last, machine-learned potential, ±0.1 kcal/mol)

## c1ncc2c(n1)CN[C@@H](OC[C@@H]1NCCO1)CCC2

conformer: shape, energy above the lowest (kcal/mol)
1: N8-C9-O10-C11 -82°; C9-O10-C11-C12 100°; O10-C11-C12-N13 41°; hydrogen bond N8-H···O16 2.02 Å; hydrogen bond N13-H···O10 2.26 Å, 0.00
2: N8-C9-O10-C11 -82°; C9-O10-C11-C12 94°; O10-C11-C12-N13 42°; hydrogen bond N8-H···O16 2.07 Å, 0.19
3: N8-C9-O10-C11 63°; C9-O10-C11-C12 136°; O10-C11-C12-N13 49°; hydrogen bond N13-H···O10 2.22 Å, 0.97
4: N8-C9-O10-C11 -142°; C9-O10-C11-C12 88°; O10-C11-C12-N13 51°; hydrogen bond N13-H···O10 2.30 Å, 1.65
5: N8-C9-O10-C11 -163°; C9-O10-C11-C12 81°; O10-C11-C12-N13 45°; hydrogen bond N13-H···O10 2.28 Å, 1.78

## c1ncc2c(n1)COC[C@@H]2CN1CN[C@@H]2CC[C@@H]21

1: C9-C10-C11-N12 66°; C10-C11-N12-C13 84°, 0.00
2: C9-C10-C11-N12 57°; C10-C11-N12-C13 143°, 0.49
3: C9-C10-C11-N12 -175°; C10-C11-N12-C13 102°, 0.98
4: C9-C10-C11-N12 65°; C10-C11-N12-C13 76°, 1.59
5: C9-C10-C11-N12 173°; C10-C11-N12-C13 164°, 2.10

## c1ncc2c(n1)COC[C@@H]2CN1CN[C@@H]2CC[C@H]21

1: C9-C10-C11-N12 56°; C10-C11-N12-C13 179°, 0.00
2: C9-C10-C11-N12 56°; C10-C11-N12-C13 -178°, 0.70
3: C9-C10-C11-N12 162°; C10-C11-N12-C13 -71°, 0.74
4: C9-C10-C11-N12 -91°; C10-C11-N12-C13 178°, 1.11
5: C9-C10-C11-N12 164°; C10-C11-N12-C13 -70°, 1.52

## c1ncc2c(n1)COC[C@@H]2CN1CN[C@H]2CC[C@H]21

1: C9-C10-C11-N12 165°; C10-C11-N12-C13 175°, 0.00
2: C9-C10-C11-N12 -51°; C10-C11-N12-C13 165°, 0.29
3: C9-C10-C11-N12 53°; C10-C11-N12-C13 69°, 0.40
4: C9-C10-C11-N12 66°; C10-C11-N12-C13 -161°, 0.71
5: C9-C10-C11-N12 177°; C10-C11-N12-C13 -78°, 0.94

## c1ncc2c(n1)CS[C@@H]1SCCC[C@@H]21

1: S8 on C9 equatorial; C4 on C14 equatorial, 0.00
2: differs in other angles, 5.15

## c1ncc2c(n1)N[C@@H]1NCCCC[C@H]21

1: differs in other angles, 0.00
2: differs in other angles, 0.95
3: differs in other angles, 1.56
4: differs in other angles, 3.17
5: differs in other angles, 3.50